# Calculated reaction energies (gas phase, 298.15 K, ±1.7 to 3 kJ/mol)

{"reaction": "CC(F)CC1CC1 + [H][H] = CCCCC(C)F", "type": "opening of the three-membered ring with hydrogen", "reaction_enthalpy_kj_per_mol": -151}
{"reaction": "CC(F)CC1CC1 + ClCl = FC(CCl)CC1CC1 + Cl", "type": "chlorination of a saturated carbon", "reaction_enthalpy_kj_per_mol": -113}
{"reaction": "CC(F)CC1CC1 + [H][H] = CC(C)CC(C)F", "type": "opening of the three-membered ring with hydrogen", "reaction_enthalpy_kj_per_mol": -156}
{"reaction": "CC(F)CC1CC1 + C = CCC1CC1 + CCF", "type": "exchange of groups with methane", "reaction_enthalpy_kj_per_mol": 31}
{"reaction": "CC(F)CC1CC1 + ClCl = CC(F)(Cl)CC1CC1 + Cl", "type": "chlorination of a saturated carbon", "reaction_enthalpy_kj_per_mol": -137}
{"reaction": "CC(F)CCCO = CC(F)CCC=O + [H][H]", "type": "loss of hydrogen from the alcohol", "reaction_enthalpy_kj_per_mol": 67}
{"reaction": "CC(F)CCCO + C = CCC(C)F + CCO", "type": "exchange of groups with methane", "reaction_enthalpy_kj_per_mol": 12}
{"reaction": "CC(F)CCCO + C = CCCC(C)F + CO", "type": "exchange of groups with methane", "reaction_enthalpy_kj_per_mol": 25}
{"reaction": "CC(F)CCCO + ClCl = CC(F)C(Cl)CCO + Cl", "type": "chlorination of a saturated carbon", "reaction_enthalpy_kj_per_mol": -126}
{"reaction": "CC(F)CCCO = C=CCC(C)F + O", "type": "loss of water", "reaction_enthalpy_kj_per_mol": 37}
{"reaction": "CC(F)CCCO + ClCl = CC(F)CCC(O)Cl + Cl", "type": "chlorination of a saturated carbon", "reaction_enthalpy_kj_per_mol": -144}
{"reaction": "CC(F)CCO + C = CCC(C)F + CO", "type": "exchange of groups with methane", "reaction_enthalpy_kj_per_mol": 25}
{"reaction": "CC(F)CCO = C=CC(C)F + O", "type": "loss of water", "reaction_enthalpy_kj_per_mol": 44}
{"reaction": "CC(F)CCO + ClCl = CC(F)(Cl)CCO + Cl", "type": "chlorination of a saturated carbon", "reaction_enthalpy_kj_per_mol": -132}
{"reaction": "CC(F)CCO + ClCl = OCCC(F)CCl + Cl", "type": "chlorination of a saturated carbon", "reaction_enthalpy_kj_per_mol": -110}
{"reaction": "CC(F)CCO = CC(F)CC=O + [H][H]", "type": "loss of hydrogen from the alcohol", "reaction_enthalpy_kj_per_mol": 76}
{"reaction": "CC(F)CCO + C = CC(C)F + CCO", "type": "exchange of groups with methane", "reaction_enthalpy_kj_per_mol": 12}
{"reaction": "CC(F)CCc1ccccc1 + O[N+](=O)[O-] = CC(F)CCc1ccccc1[N+](=O)[O-] + O", "type": "nitration of the aromatic ring with nitric acid", "reaction_enthalpy_kj_per_mol": -120}
{"reaction": "CC(F)CCc1ccccc1 + C = CC(C)F + CCc1ccccc1", "type": "exchange of groups with methane", "reaction_enthalpy_kj_per_mol": 14}
{"reaction": "CC(F)CCc1ccccc1 + O[N+](=O)[O-] = CC(F)CCc1cccc([N+](=O)[O-])c1 + O", "type": "nitration of the aromatic ring with nitric acid", "reaction_enthalpy_kj_per_mol": -128}
{"reaction": "CC(F)CCc1ccccc1 + ClCl = CC(F)CCc1ccccc1Cl + Cl", "type": "chlorination of the aromatic ring", "reaction_enthalpy_kj_per_mol": -127}
{"reaction": "CC(F)CCc1ccccc1 + ClCl = CC(F)CCc1cccc(Cl)c1 + Cl", "type": "chlorination of the aromatic ring", "reaction_enthalpy_kj_per_mol": -124}
{"reaction": "CC(F)CCc1ccccc1 + ClCl = CC(F)C(Cl)Cc1ccccc1 + Cl", "type": "chlorination of a saturated carbon", "reaction_enthalpy_kj_per_mol": -124}
{"reaction": "CC(F)CCc1ccccc1 + C = CCCc1ccccc1 + CCF", "type": "exchange of groups with methane", "reaction_enthalpy_kj_per_mol": 32}
{"reaction": "CC(F)CCc1ccccc1 + ClCl = CC(F)CC(Cl)c1ccccc1 + Cl", "type": "chlorination of a saturated carbon", "reaction_enthalpy_kj_per_mol": -124}
{"reaction": "CC(F)CCl + O = CC(F)CO + Cl", "type": "exchange of chlorine for hydroxyl", "reaction_enthalpy_kj_per_mol": 18}
{"reaction": "CC(F)CCl + ClCl = CC(F)C(Cl)Cl + Cl", "type": "chlorination of a saturated carbon", "reaction_enthalpy_kj_per_mol": -108}
{"reaction": "CC(F)CCl = C=C(C)F + Cl", "type": "loss of hydrogen chloride", "reaction_enthalpy_kj_per_mol": 51}
{"reaction": "CC(F)CCl + C = CC(C)F + CCl", "type": "exchange of groups with methane", "reaction_enthalpy_kj_per_mol": 11}
{"reaction": "CC(F)CCl + ClCl = CC(F)(Cl)CCl + Cl", "type": "chlorination of a saturated carbon", "reaction_enthalpy_kj_per_mol": -131}
{"reaction": "CC(F)CCl + C = CCCl + CCF", "type": "exchange of groups with methane", "reaction_enthalpy_kj_per_mol": 23}
{"reaction": "CC(F)CF + C = CC + FCCF", "type": "exchange of groups with methane", "reaction_enthalpy_kj_per_mol": 31}
{"reaction": "CC(F)CF + C = 2 CCF", "type": "exchange of groups with methane", "reaction_enthalpy_kj_per_mol": 19}
{"reaction": "CC(F)CF + ClCl = FCC(F)CCl + Cl", "type": "chlorination of a saturated carbon", "reaction_enthalpy_kj_per_mol": -111}
{"reaction": "CC(F)CF + ClCl = CC(F)(Cl)CF + Cl", "type": "chlorination of a saturated carbon", "reaction_enthalpy_kj_per_mol": -134}
{"reaction": "CC(F)Cc1ccccc1 + O[N+](=O)[O-] = CC(F)Cc1ccc([N+](=O)[O-])cc1 + O", "type": "nitration of the aromatic ring with nitric acid", "reaction_enthalpy_kj_per_mol": -128}
{"reaction": "CC(F)Cc1ccccc1 + ClCl = CC(F)(Cl)Cc1ccccc1 + Cl", "type": "chlorination of a saturated carbon", "reaction_enthalpy_kj_per_mol": -136}
{"reaction": "CC(F)Cc1ccccc1 + ClCl = CC(F)Cc1cccc(Cl)c1 + Cl", "type": "chlorination of the aromatic ring", "reaction_enthalpy_kj_per_mol": -123}
{"reaction": "CC(F)Cc1ccccc1 + ClCl = CC(F)C(Cl)c1ccccc1 + Cl", "type": "chlorination of a saturated carbon", "reaction_enthalpy_kj_per_mol": -116}
{"reaction": "CC(F)Cc1ccccc1 + ClCl = CC(F)Cc1ccccc1Cl + Cl", "type": "chlorination of the aromatic ring", "reaction_enthalpy_kj_per_mol": -125}
{"reaction": "CC(F)Cc1ccccc1 + O[N+](=O)[O-] = CC(F)Cc1cccc([N+](=O)[O-])c1 + O", "type": "nitration of the aromatic ring with nitric acid", "reaction_enthalpy_kj_per_mol": -128}
{"reaction": "CC(F)Cc1ccccc1 + C = CC(C)F + Cc1ccccc1", "type": "exchange of groups with methane", "reaction_enthalpy_kj_per_mol": 11}
{"reaction": "CC(F)F + ClCl = FC(F)CCl + Cl", "type": "chlorination of a saturated carbon", "reaction_enthalpy_kj_per_mol": -101}
{"reaction": "CC(F)F + ClCl = CC(F)(F)Cl + Cl", "type": "chlorination of a saturated carbon", "reaction_enthalpy_kj_per_mol": -126}
{"reaction": "CC(F)F + C = CC + FCF", "type": "exchange of groups with methane", "reaction_enthalpy_kj_per_mol": 43}